Conformers (computed, isolated molecules, atoms numbered as in the SMILES, hydrogens last, ±0.004 eV)

CC(=O)[C@H]1CCSC1:

conformer	shape	energy above the lowest (eV)
1	C1-C2-C4-C5 -165°	0.000
2	C1-C2-C4-C5 179°	0.028
3	C1-C2-C4-C5 57°	0.051
4	C1-C2-C4-C5 -40°	0.059
5	C1-C2-C4-C5 -77°	0.064

CC(=O)[C@H]1CCS[C@@H]1N(C)C:

conformer	shape	energy above the lowest (eV)
1	C1-C2-C4-C5 146°; S7-C8-N9-C10 69°	0.000
2	C1-C2-C4-C5 165°; S7-C8-N9-C10 63°	0.029
3	C1-C2-C4-C5 84°; S7-C8-N9-C10 -61°	0.058
4	C1-C2-C4-C5 179°; S7-C8-N9-C10 -69°	0.125
5	C1-C2-C4-C5 85°; S7-C8-N9-C10 -70°	0.153

CC(=O)[C@H]1CCS[C@H]1Oc1c(F)ccc(OC(F)(F)F)c1B(O)O:

conformer	shape	energy above the lowest (eV)
1	C1-C2-C4-C5 -179°; S7-C8-O9-C10 -63°; C8-O9-C10-C11 -76°; C14-C15-O16-C17 -84°; C15-O16-C17-F18 -55°	0.000
2	C1-C2-C4-C5 -175°; S7-C8-O9-C10 -68°; C8-O9-C10-C11 -61°; C14-C15-O16-C17 7°; C15-O16-C17-F18 177°	0.081
3	C1-C2-C4-C5 -22°; S7-C8-O9-C10 -69°; C8-O9-C10-C11 -73°; C14-C15-O16-C17 -89°; C15-O16-C17-F18 -53°	0.116

CC(=O)[C@H]1CCS[C@@H]2CNCN(CN)[C@]2(Nc2nnn[nH]2)C1:

conformer	shape	energy above the lowest (eV)
1	C1-C2-C4-C5 42°; C11-N12-C13-N14 67°; N12-C13-N14-H39 -88°; N12-C15-N16-C17 -174°; C15-N16-C17-N18 -20°; S7 on C8 axial; C13 on N12 equatorial; N16 on C15 axial; C22 on C15 equatorial; hydrogen bond N16-H···N14 1.99 Å	0.000
2	C1-C2-C4-C5 -52°; C11-N12-C13-N14 -75°; N12-C13-N14-H39 163°; N12-C15-N16-C17 176°; C15-N16-C17-N18 14°; S7 on C8 axial; C13 on N12 equatorial; N16 on C15 axial; C22 on C15 equatorial	0.282
3	C1-C2-C4-C5 71°; C11-N12-C13-N14 60°; N12-C13-N14-H39 79°; N12-C15-N16-C17 167°; C15-N16-C17-N18 -111°; S7 on C8 axial; C13 on N12 equatorial; N16 on C15 axial; C22 on C15 equatorial	0.283
4	C1-C2-C4-C5 -43°; C11-N12-C13-N14 77°; N12-C13-N14-H39 166°; N12-C15-N16-C17 -173°; C15-N16-C17-N18 -20°; hydrogen bond N16-H···N14 1.97 Å	0.334

CC(=O)[C@H]1CCS[C@@H]2CNCN(CN)[C@@]2(Nc2nnn[nH]2)C1:

conformer	shape	energy above the lowest (eV)
1	C1-C2-C4-C5 145°; C11-N12-C13-N14 -121°; N12-C13-N14-H39 -165°; N12-C15-N16-C17 67°; C15-N16-C17-N18 154°; S7 on C8 equatorial; C13 on N12 axial; N16 on C15 axial; C22 on C15 equatorial	0.000
2	C1-C2-C4-C5 95°; C11-N12-C13-N14 -68°; N12-C13-N14-H39 -98°; N12-C15-N16-C17 135°; C15-N16-C17-N18 -87°; S7 on C8 equatorial; C13 on N12 equatorial; N16 on C15 axial; C22 on C15 equatorial; hydrogen bond N16-H···N14 2.04 Å	0.117
3	C1-C2-C4-C5 -53°; C11-N12-C13-N14 -82°; N12-C13-N14-H39 -77°; N12-C15-N16-C17 -52°; C15-N16-C17-N18 -103°; S7 on C8 equatorial; C13 on N12 equatorial; N16 on C15 axial; C22 on C15 equatorial; hydrogen bond N21-H···N14 1.94 Å	0.291

CC(=O)C1CCSCC1:

conformer	shape	energy above the lowest (eV)
1	C1-C2-C4-C5 154°; C2 on C4 equatorial	0.000
2	C1-C2-C4-C5 -46°; C2 on C4 equatorial	0.023
3	C1-C2-C4-C5 169°	0.179
4	C1-C2-C4-C5 -150°	0.188
5	C1-C2-C4-C5 -77°	0.255